Calculated forces (±0.2 kcal/mol/Å), one bond to hydrogen stretched or pressed. Atoms in the order of the SMILES, hydrogens last

molecule,bond,relaxed length (Å),length (Å),"force on H, away from its neighbour (kcal/mol/Å)",energy above the relaxed shape (kcal/mol)
C=C(C)/C(C)=C\CO,C3–H13,1.087,1.305,-92.0,12.2
O[C@@H](CF)[C@@H](O)CS,C5–H13,1.094,1.423,-97.3,21.9
CN(C)CC(=O)Cc1ccc(C(F)(F)F)cc1,C3–H23,1.091,0.960,147.0,8.5